## Tautomeric equilibria, calculated (gas phase, 298.15 K, ±0.4 kcal/mol)

tautomer A,tautomer B,ΔH (A to B) (kcal/mol),ΔG (A to B) (kcal/mol)
N=C(O)C=CCC(=O)O,NC(=O)CC=CC(=O)O,-13.0,-12.3
NC(O)=CC=CC(=O)O,NC(=O)CC=CC(=O)O,-16.6,-16.1
N=C(O)C=CC=C(O)O,NC(=O)CC=CC(=O)O,-31.0,-30.3
N=C(O)CC=CC(=O)O,NC(=O)CC=CC(=O)O,-12.9,-12.2